## Bond dissociation enthalpies of COC(=O)C1NC(=O)C1F (calculated, isolated molecules, 298.15 K, from a machine-learned potential, ±2 kJ/mol)

{"bond": "C-H", "radicals_formed": "COC(=O)[C]1NC(=O)C1F + [H]", "bond_dissociation_enthalpy_kj_per_mol": 376.0}
{"bond": "C-C", "radicals_formed": "CO[C]=O + O=C1N[CH]C1F", "bond_dissociation_enthalpy_kj_per_mol": 376.7}
{"bond": "C-O", "radicals_formed": "[CH3] + [O]C(=O)C1NC(=O)C1F", "bond_dissociation_enthalpy_kj_per_mol": 377.4}
{"bond": "C-H", "radicals_formed": "COC(=O)C1NC(=O)[C]1F + [H]", "bond_dissociation_enthalpy_kj_per_mol": 412.5}
{"bond": "C-H", "radicals_formed": "[CH2]OC(=O)C1NC(=O)C1F + [H]", "bond_dissociation_enthalpy_kj_per_mol": 418.6}
{"bond": "C-O", "radicals_formed": "C[O] + O=[C]C1NC(=O)C1F", "bond_dissociation_enthalpy_kj_per_mol": 424.5}
{"bond": "C-F", "radicals_formed": "COC(=O)C1[CH]C(=O)N1 + [F]", "bond_dissociation_enthalpy_kj_per_mol": 455.2}
{"bond": "N-H", "radicals_formed": "COC(=O)C1[N]C(=O)C1F + [H]", "bond_dissociation_enthalpy_kj_per_mol": 460.2}